**Isomers of C9H17NO2 (computed, gas phase, 298.15 K, ±0.9 kJ/mol)**

isomer	relative enthalpy (kJ/mol)
CCCC(=O)O/N=C\C(C)(C)C	11.0
CCCC(=O)O/N=C/C(C)(C)C	0.0